# Bond dissociation enthalpy by substituent (computed, gas phase, 298.15 K, from a machine-learned potential, ±2 kJ/mol)

{"substituent": "tert-butyl", "molecule": "CC(C)(C)c1ncccc1CO", "product": "CC(C)(C)c1n[c]ccc1CO + [H]", "bond_dissociation_enthalpy_kj_per_mol": 445.8}
{"substituent": "phenyl", "molecule": "OCc1cccnc1-c1ccccc1", "product": "OCc1cc[c]nc1-c1ccccc1 + [H]", "bond_dissociation_enthalpy_kj_per_mol": 448.5}
{"substituent": "dimethylamino", "molecule": "CN(C)c1ncccc1CO", "product": "CN(C)c1n[c]ccc1CO + [H]", "bond_dissociation_enthalpy_kj_per_mol": 450.1}
{"substituent": "acetyl", "molecule": "CC(=O)c1ncccc1CO", "product": "CC(=O)c1n[c]ccc1CO + [H]", "bond_dissociation_enthalpy_kj_per_mol": 451.2}
{"substituent": "methylthio", "molecule": "CSc1ncccc1CO", "product": "CSc1n[c]ccc1CO + [H]", "bond_dissociation_enthalpy_kj_per_mol": 451.8}
{"substituent": "formyl", "molecule": "O=Cc1ncccc1CO", "product": "O=Cc1n[c]ccc1CO + [H]", "bond_dissociation_enthalpy_kj_per_mol": 452.9}
{"substituent": "methoxy", "molecule": "COc1ncccc1CO", "product": "COc1n[c]ccc1CO + [H]", "bond_dissociation_enthalpy_kj_per_mol": 454.1}
{"substituent": "acetoxy", "molecule": "CC(=O)Oc1ncccc1CO", "product": "CC(=O)Oc1n[c]ccc1CO + [H]", "bond_dissociation_enthalpy_kj_per_mol": 454.1}
{"substituent": "hydroxymethyl", "molecule": "OCc1cccnc1CO", "product": "OCc1cc[c]nc1CO + [H]", "bond_dissociation_enthalpy_kj_per_mol": 455.6}
{"substituent": "methylsulfonyl", "molecule": "CS(=O)(=O)c1ncccc1CO", "product": "CS(=O)(=O)c1n[c]ccc1CO + [H]", "bond_dissociation_enthalpy_kj_per_mol": 456.4}
{"substituent": "fluoro", "molecule": "OCc1cccnc1F", "product": "OCc1cc[c]nc1F + [H]", "bond_dissociation_enthalpy_kj_per_mol": 457.1}
{"substituent": "carboxy", "molecule": "O=C(O)c1ncccc1CO", "product": "O=C(O)c1n[c]ccc1CO + [H]", "bond_dissociation_enthalpy_kj_per_mol": 457.9}

{"substituent": "chloro", "molecule": "NCC(O)CCl", "product": "NC[CH]CCl + [OH]", "bond_dissociation_enthalpy_kj_per_mol": 404.4}
{"substituent": "hydroxymethyl", "molecule": "NCC(O)CCO", "product": "NC[CH]CCO + [OH]", "bond_dissociation_enthalpy_kj_per_mol": 405.2}
{"substituent": "nitro", "molecule": "NCC(O)C[N+](=O)[O-]", "product": "NC[CH]C[N+](=O)[O-] + [OH]", "bond_dissociation_enthalpy_kj_per_mol": 405.8}
{"substituent": "methylthio", "molecule": "CSCC(O)CN", "product": "CSC[CH]CN + [OH]", "bond_dissociation_enthalpy_kj_per_mol": 406.2}
{"substituent": "carboxy", "molecule": "NCC(O)CC(=O)O", "product": "NC[CH]CC(=O)O + [OH]", "bond_dissociation_enthalpy_kj_per_mol": 409.0}
{"substituent": "ethyl", "molecule": "CCCC(O)CN", "product": "CCC[CH]CN + [OH]", "bond_dissociation_enthalpy_kj_per_mol": 413.2}
{"substituent": "H", "molecule": "CC(O)CN", "product": "C[CH]CN + [OH]", "bond_dissociation_enthalpy_kj_per_mol": 413.2}
{"substituent": "formyl", "molecule": "NCC(O)CC=O", "product": "NC[CH]CC=O + [OH]", "bond_dissociation_enthalpy_kj_per_mol": 414.9}
{"substituent": "dimethylamino", "molecule": "CN(C)CC(O)CN", "product": "CN(C)C[CH]CN + [OH]", "bond_dissociation_enthalpy_kj_per_mol": 414.9}
{"substituent": "methylsulfonyloxy", "molecule": "CS(=O)(=O)OCC(O)CN", "product": "CS(=O)(=O)OC[CH]CN + [OH]", "bond_dissociation_enthalpy_kj_per_mol": 415.5}
{"substituent": "cyano", "molecule": "N#CCC(O)CN", "product": "N#CC[CH]CN + [OH]", "bond_dissociation_enthalpy_kj_per_mol": 415.9}
{"substituent": "amino", "molecule": "NCC(O)CN", "product": "NC[CH]CN + [OH]", "bond_dissociation_enthalpy_kj_per_mol": 416.7}

{"substituent": "propargyl", "molecule": "C#CCCC(CN)Oc1ccccc1", "product": "C#CCCC([CH2])Oc1ccccc1 + [NH2]", "bond_dissociation_enthalpy_kj_per_mol": 360.9}
{"substituent": "trimethylsilyl", "molecule": "C[Si](C)(C)CC(CN)Oc1ccccc1", "product": "[CH2]C(C[Si](C)(C)C)Oc1ccccc1 + [NH2]", "bond_dissociation_enthalpy_kj_per_mol": 360.9}
{"substituent": "fluoromethyl", "molecule": "NCC(CCF)Oc1ccccc1", "product": "[NH2] + [CH2]C(CCF)Oc1ccccc1", "bond_dissociation_enthalpy_kj_per_mol": 361.9}
{"substituent": "H", "molecule": "CC(CN)Oc1ccccc1", "product": "[CH2]C(C)Oc1ccccc1 + [NH2]", "bond_dissociation_enthalpy_kj_per_mol": 364.6}
{"substituent": "chloro", "molecule": "NCC(CCl)Oc1ccccc1", "product": "[NH2] + [CH2]C(CCl)Oc1ccccc1", "bond_dissociation_enthalpy_kj_per_mol": 366.4}
{"substituent": "trifluoromethyl", "molecule": "NCC(CC(F)(F)F)Oc1ccccc1", "product": "[NH2] + [CH2]C(CC(F)(F)F)Oc1ccccc1", "bond_dissociation_enthalpy_kj_per_mol": 367.5}